# Enthalpies of isomers, computed (gas phase, 298.15 K, ±0.2 kcal/mol)

## C12H15NO

isomer: relative enthalpy (kcal/mol)
CC(=O)C[C@@H]1C[N@]1Cc1ccccc1: 0.0
CC(=O)C[C@@H]1C[N@@]1Cc1ccccc1: 0.0

## C9H17NS

C1CN[C@@H]2CCCSC[C@H]2C1: 0.0
C1CN[C@@H]2CCCSC[C@@H]2C1: 1.5